A distorted molecule: calculated positions (Å) and forces (kcal/mol/Å, ±0.2); atoms in the order of the SMILES, hydrogens last

**CC(=O)N[C@@H]1C[C@H]1c1ccc(C)cc1**

Energy above the relaxed shape: 15.7 kcal/mol

atom x y z Fx Fy Fz
C1 -3.818 -3.049 0.437 33.5 -3.0 -15.7
C2 -2.726 -1.978 0.299 -25.9 -110.0 -113.6
O3 -2.493 -1.158 1.066 23.0 99.8 102.8
N4 -2.008 -2.089 -0.886 7.7 2.7 2.4
C5 -1.029 -1.102 -1.221 -12.1 19.6 -2.4
C6 0.226 -1.507 -1.944 -18.2 -40.5 21.1
C7 0.281 -1.144 -0.496 1.0 45.0 -12.1
C8 0.905 0.168 -0.056 14.4 -44.3 -42.8
C9 0.324 0.895 0.929 -39.1 -13.6 30.1
C10 0.903 2.042 1.351 10.6 80.3 38.3
C11 2.084 2.603 0.798 -15.0 -53.0 -34.3
C12 2.692 3.867 1.219 16.2 21.3 44.2
C13 2.670 1.846 -0.249 -30.9 -9.9 15.5
C14 2.069 0.631 -0.662 24.3 7.4 -11.3
H15 -4.759 -2.577 0.339 -23.7 8.5 -3.9
H16 -3.739 -3.473 1.407 -0.4 -6.3 21.2
H17 -3.692 -3.867 -0.287 -4.1 9.9 2.8
H18 -2.309 -2.693 -1.621 -6.6 -6.4 -0.9
H19 -1.465 -0.113 -1.451 11.7 -11.5 4.1
H20 0.304 -2.565 -2.194 1.7 6.7 1.2
H21 0.640 -0.856 -2.639 11.7 24.7 -24.3
H22 0.337 -1.934 0.185 4.9 -24.6 21.5
H23 -0.606 0.524 1.403 14.8 7.3 -9.3
H24 0.398 2.677 2.142 12.6 -22.2 -20.1
H25 3.330 4.297 0.443 0.5 -4.2 5.0
H26 1.947 4.635 1.490 4.8 -8.8 -2.7
H27 3.306 3.683 2.172 -14.6 9.8 -31.2
H28 3.543 2.213 -0.745 10.0 2.3 -4.9
H29 2.554 0.044 -1.482 -12.9 12.9 19.4

Bond to hydrogen, length, relaxed length, force on H away from its neighbour:
C1–H15 1.057 1.088 25.2
C1–H16 1.062 1.087 21.9
C1–H17 1.100 1.087 -9.7
N4–H18 0.998 1.004 6.5
C5–H19 1.105 1.082 -15.8
C6–H20 1.090 1.081 -6.7
C6–H21 1.038 1.079 36.4
C7–H22 1.045 1.081 32.9
C9–H23 1.108 1.083 -18.8
C10–H24 1.133 1.084 -32.1
C12–H25 1.093 1.088 -4.9
C12–H26 1.104 1.089 -10.0
C12–H27 1.149 1.090 -35.3
C13–H28 1.069 1.083 11.2
C14–H29 1.119 1.083 -26.6